Computed reaction energies (isolated molecules, 298.15 K, ±0.7 kcal/mol)

{"reaction": "CC(CCC(C)(C)C)C(C)(C)C + ClCl = CC(C)(C)CCC(CCl)C(C)(C)C + Cl", "type": "chlorination of a saturated carbon", "heat_of_reaction_kcal_per_mol": -28.2}
{"reaction": "CC(CCC(C)(C)C)C(C)(C)C + ClCl = CC(C)(C)CCC(C)(Cl)C(C)(C)C + Cl", "type": "chlorination of a saturated carbon", "heat_of_reaction_kcal_per_mol": -32.3}
{"reaction": "CC(CCC(C)(C)C)C(C)(C)C + C = CC(C)C + CCCC(C)C(C)(C)C", "type": "exchange of groups with methane", "heat_of_reaction_kcal_per_mol": 4.8}
{"reaction": "CC(CCC(C)(C)C)C(N)=O + C = CC + CC(C)CCC(C)C(N)=O", "type": "exchange of groups with methane", "heat_of_reaction_kcal_per_mol": 4.9}
{"reaction": "CC(CCC(C)(C)C)C(N)=O + ClCl = CC(C)(C)CCC(CCl)C(N)=O + Cl", "type": "chlorination of a saturated carbon", "heat_of_reaction_kcal_per_mol": -27.3}
{"reaction": "CC(CCC(C)(C)C)C(N)=O + C = CC(C)CCC(C)(C)C + NC=O", "type": "exchange of groups with methane", "heat_of_reaction_kcal_per_mol": 9.2}
{"reaction": "CC(CCC(C)(C)C)C(N)=O + O = CC(CCC(C)(C)C)C(=O)O + N", "type": "hydrolysis of the C(=O)-N bond", "heat_of_reaction_kcal_per_mol": 0.9}
{"reaction": "CC(CCC(C)(C)C)C(N)=O + ClCl = CC(C(N)=O)C(Cl)CC(C)(C)C + Cl", "type": "chlorination of a saturated carbon", "heat_of_reaction_kcal_per_mol": -29.8}